**Proton affinities of COC(=O)COC=O, computed (gas phase, 298.15 K, ±0.5 kcal/mol)**

ion formed	atom	proton affinity (kcal/mol)
COC(=[OH+])COC=O	O	198.1
COC(=O)COC=[OH+]	O	191.1